Relaxed molecules, computed positions (Å). Atoms in the order of the SMILES, hydrogens last

| atom | x (Å) | y (Å) | z (Å) |
| --- | --- | --- | --- |
| C1 | -1.316 | 2.979 | 1.436 |
| O2 | -1.424 | 1.681 | 0.830 |
| C3 | -0.816 | 0.706 | 1.492 |
| O4 | -0.229 | 0.840 | 2.537 |
| C5 | -0.930 | -0.636 | 0.785 |
| O6 | -0.365 | -1.631 | 1.591 |
| C7 | -0.288 | -0.551 | -0.570 |
| C8 | 0.749 | -1.298 | -0.935 |
| C9 | 1.324 | -1.147 | -2.300 |
| N10 | 2.369 | -1.977 | -2.562 |
| O11 | 0.911 | -0.344 | -3.117 |
| H12 | -0.271 | 3.259 | 1.528 |
| H13 | -1.778 | 2.971 | 2.419 |
| H14 | -1.838 | 3.653 | 0.768 |
| H15 | -1.999 | -0.832 | 0.647 |
| H16 | -0.003 | -1.176 | 2.363 |
| H17 | -0.705 | 0.158 | -1.275 |
| H18 | 1.174 | -2.019 | -0.249 |
| H19 | 2.775 | -1.957 | -3.478 |
| H20 | 2.657 | -2.680 | -1.910 |

Bonds of each atom but hydrogen, with their lengths:
C1: O2 1.437, H12 1.086, H13 1.086, H14 1.083
O2: C1 1.437, C3 1.326
C3: O2 1.326, O4 1.206, C5 1.521
O4: C3 1.206
C5: C3 1.521, O6 1.400, C7 1.502, H15 1.096
O6: C5 1.400, H16 0.966
C7: C5 1.502, C8 1.329, H17 1.083
C8: C7 1.329, C9 1.489, H18 1.082
C9: C8 1.489, N10 1.360, O11 1.218
N10: C9 1.360, H19 1.002, H20 1.001
O11: C9 1.218

Double bonds: C3=O4, C7=C8, C9=O11

SMILES: COC(=O)[C@H](O)/C=C/C(N)=O

| atom | x (Å) | y (Å) | z (Å) |
| --- | --- | --- | --- |
| C1 | 3.999 | -0.872 | -1.003 |
| O2 | 2.927 | -0.843 | -0.046 |
| C3 | 1.957 | -1.720 | -0.272 |
| O4 | 1.934 | -2.510 | -1.182 |
| C5 | 0.840 | -1.628 | 0.758 |
| O6 | -0.081 | -2.654 | 0.542 |
| C7 | 0.218 | -0.263 | 0.706 |
| C8 | -1.067 | -0.052 | 0.416 |
| C9 | -1.591 | 1.328 | 0.393 |
| O10 | -0.926 | 2.321 | 0.612 |
| C11 | -3.084 | 1.493 | 0.065 |
| C12 | -3.608 | 2.895 | 0.062 |
| O13 | -3.757 | 0.515 | -0.171 |
| H14 | 4.476 | -1.848 | -0.998 |
| H15 | 3.615 | -0.662 | -1.997 |
| H16 | 4.690 | -0.102 | -0.685 |
| H17 | 1.308 | -1.750 | 1.742 |
| H18 | 0.191 | -3.097 | -0.273 |
| H19 | 0.866 | 0.579 | 0.923 |
| H20 | -1.744 | -0.864 | 0.206 |
| H21 | -4.662 | 2.886 | -0.196 |
| H22 | -3.043 | 3.500 | -0.646 |
| H23 | -3.457 | 3.347 | 1.042 |

Bonds of each atom but hydrogen, with their lengths:
C1: O2 1.437, H14 1.086, H15 1.086, H16 1.082
O2: C1 1.437, C3 1.327
C3: O2 1.327, O4 1.205, C5 1.522
O4: C3 1.205
C5: C3 1.522, O6 1.396, C7 1.501, H17 1.096
O6: C5 1.396, H18 0.967
C7: C5 1.501, C8 1.334, H19 1.084
C8: C7 1.334, C9 1.476, H20 1.078
C9: C8 1.476, O10 1.215, C11 1.537
O10: C9 1.215
C11: C9 1.537, C12 1.497, O13 1.210
C12: C11 1.497, H21 1.085, H22 1.089, H23 1.090
O13: C11 1.210

Double bonds: C3=O4, C7=C8, C9=O10, C11=O13

SMILES: COC(=O)[C@H](O)/C=C/C(=O)C(C)=O

| atom | x (Å) | y (Å) | z (Å) |
| --- | --- | --- | --- |
| O1 | -4.873 | -0.144 | 0.049 |
| N2 | -4.160 | -1.072 | 0.404 |
| O3 | -4.551 | -2.051 | 1.022 |
| C4 | -2.735 | -1.003 | 0.067 |
| C5 | -2.267 | 0.088 | -0.647 |
| C6 | -0.914 | 0.144 | -0.956 |
| C7 | -0.038 | -0.869 | -0.561 |
| C8 | 1.434 | -0.776 | -0.845 |
| C9 | 2.242 | -0.383 | 0.398 |
| C10 | 1.824 | 0.963 | 0.990 |
| B11 | 2.042 | 2.210 | 0.051 |
| O12 | 2.935 | 2.129 | -0.976 |
| O13 | 1.391 | 3.401 | 0.220 |
| C14 | -0.552 | -1.956 | 0.150 |
| C15 | -1.900 | -2.035 | 0.470 |
| H16 | -2.952 | 0.864 | -0.946 |
| H17 | -0.531 | 0.987 | -1.515 |
| H18 | 1.610 | -0.044 | -1.634 |
| H19 | 1.794 | -1.739 | -1.211 |
| H20 | 3.296 | -0.347 | 0.123 |
| H21 | 2.134 | -1.167 | 1.152 |
| H22 | 2.403 | 1.146 | 1.902 |
| H23 | 0.781 | 0.920 | 1.317 |
| H24 | 3.009 | 2.963 | -1.446 |
| H25 | 0.770 | 3.393 | 0.948 |
| H26 | 0.113 | -2.752 | 0.458 |
| H27 | -2.308 | -2.869 | 1.017 |

Bonds of each atom but hydrogen, with their lengths:
O1: N2 1.223
N2: O1 1.223, O3 1.222, C4 1.466
O3: N2 1.222
C4: N2 1.466, C5 1.385, C15 1.387
C5: C4 1.385, C6 1.389, H16 1.077
C6: C5 1.389, C7 1.396, H17 1.082
C7: C6 1.396, C8 1.502, C14 1.397
C8: C7 1.502, C9 1.534, H18 1.091, H19 1.091
C9: C8 1.534, C10 1.529, H20 1.090, H21 1.093
C10: C9 1.529, B11 1.576, H22 1.096, H23 1.094
B11: C10 1.576, O12 1.363, O13 1.368
O12: B11 1.363, H24 0.960
O13: B11 1.368, H25 0.957
C14: C7 1.397, C15 1.388, H26 1.082
C15: C4 1.387, C14 1.388, H27 1.078

Double bond: O1=N2
Aromatic bonds: C4:C5, C4:C15, C5:C6, C6:C7, C7:C14, C14:C15

SMILES: O=[N+]([O-])c1ccc(CCCB(O)O)cc1

| atom | x (Å) | y (Å) | z (Å) |
| --- | --- | --- | --- |
| C1 | -2.506 | -3.175 | 1.224 |
| O2 | -1.121 | -3.106 | 0.950 |
| C3 | -0.548 | -1.874 | 0.989 |
| C4 | -1.227 | -0.699 | 1.297 |
| C5 | -0.532 | 0.510 | 1.305 |
| C6 | 0.825 | 0.568 | 1.019 |
| C7 | 1.540 | 1.897 | 0.971 |
| C8 | 1.360 | 2.489 | -0.407 |
| O9 | 0.594 | 3.391 | -0.664 |
| N10 | 2.178 | 1.897 | -1.397 |
| C11 | 1.601 | 1.481 | -2.462 |
| Si12 | -0.261 | 1.496 | -2.844 |
| C13 | 1.491 | -0.622 | 0.712 |
| C14 | 0.817 | -1.830 | 0.699 |
| H15 | -2.725 | -2.832 | 2.236 |
| H16 | -3.080 | -2.585 | 0.508 |
| H17 | -2.777 | -4.221 | 1.131 |
| H18 | -2.280 | -0.706 | 1.529 |
| H19 | -1.068 | 1.422 | 1.535 |
| H20 | 2.602 | 1.764 | 1.165 |
| H21 | 1.119 | 2.592 | 1.693 |
| H22 | 2.275 | 1.083 | -3.222 |
| H23 | -0.618 | 2.743 | -3.540 |
| H24 | -0.486 | 0.360 | -3.760 |
| H25 | -1.047 | 1.309 | -1.616 |
| H26 | 2.547 | -0.597 | 0.479 |
| H27 | 1.327 | -2.754 | 0.468 |

Bonds of each atom but hydrogen, with their lengths:
C1: O2 1.414, H15 1.091, H16 1.091, H17 1.085
O2: C1 1.414, C3 1.359
C3: O2 1.359, C4 1.392, C14 1.396
C4: C3 1.392, C5 1.395, H18 1.078
C5: C4 1.395, C6 1.388, H19 1.083
C6: C5 1.388, C7 1.510, C13 1.398
C7: C6 1.510, C8 1.511, H20 1.088, H21 1.087
C8: C7 1.511, O9 1.211, N10 1.414
O9: C8 1.211
N10: C8 1.414, C11 1.281
C11: N10 1.281, Si12 1.901, H22 1.091
Si12: C11 1.901, H23 1.472, H24 1.477, H25 1.470
C13: C6 1.398, C14 1.383, H26 1.082
C14: C3 1.396, C13 1.383, H27 1.080

Double bonds: C8=O9, N10=C11
Aromatic bonds: C3:C4, C3:C14, C4:C5, C5:C6, C6:C13, C13:C14

SMILES: COc1ccc(CC(=O)/N=C\[SiH3])cc1

| atom | x (Å) | y (Å) | z (Å) |
| --- | --- | --- | --- |
| C1 | 0.941 | -1.989 | -0.467 |
| C2 | 0.655 | -0.908 | 0.575 |
| C3 | 1.346 | -1.252 | 1.893 |
| C4 | 1.130 | 0.427 | 0.086 |
| C5 | 0.389 | 1.503 | -0.197 |
| C6 | -1.092 | 1.606 | -0.118 |
| C7 | -1.858 | 1.958 | -1.364 |
| C8 | -1.981 | 0.584 | -0.768 |
| H9 | 2.011 | -2.036 | -0.679 |
| H10 | 0.424 | -1.783 | -1.404 |
| H11 | 0.626 | -2.969 | -0.107 |
| H12 | -0.420 | -0.860 | 0.750 |
| H13 | 2.428 | -1.298 | 1.755 |
| H14 | 1.136 | -0.504 | 2.657 |
| H15 | 1.015 | -2.223 | 2.261 |
| H16 | 2.208 | 0.511 | -0.038 |
| H17 | 0.907 | 2.403 | -0.511 |
| H18 | -1.475 | 2.049 | 0.793 |
| H19 | -2.698 | 2.632 | -1.276 |
| H20 | -1.289 | 2.051 | -2.276 |
| H21 | -2.905 | 0.324 | -0.274 |
| H22 | -1.500 | -0.227 | -1.294 |

Bonds of each atom but hydrogen, with their lengths:
C1: C2 1.528, H9 1.092, H10 1.090, H11 1.091
C2: C1 1.528, C3 1.527, C4 1.499, H12 1.090
C3: C2 1.527, H13 1.092, H14 1.090, H15 1.090
C4: C2 1.499, C5 1.337, H16 1.088
C5: C4 1.337, C6 1.487, H17 1.085
C6: C5 1.487, C7 1.504, C8 1.502, H18 1.083
C7: C6 1.504, C8 1.503, H19 1.081, H20 1.079
C8: C6 1.502, C7 1.503, H21 1.080, H22 1.080

Double bond: C4=C5

SMILES: CC(C)/C=C\C1CC1

| atom | x (Å) | y (Å) | z (Å) |
| --- | --- | --- | --- |
| C1 | -1.067 | -1.210 | 1.438 |
| C2 | -0.399 | 0.091 | 1.866 |
| C3 | 0.241 | -0.061 | 3.239 |
| C4 | 0.637 | 0.529 | 0.836 |
| O5 | 1.234 | 1.730 | 1.328 |
| C6 | 0.045 | 0.781 | -0.515 |
| C7 | 0.439 | 0.162 | -1.629 |
| C8 | -0.151 | 0.426 | -2.951 |
| C9 | -0.184 | -0.610 | -3.986 |
| O10 | 0.769 | 0.448 | -4.054 |
| H11 | -1.801 | -1.519 | 2.180 |
| H12 | -0.325 | -2.008 | 1.353 |
| H13 | -1.570 | -1.117 | 0.477 |
| H14 | -1.153 | 0.882 | 1.914 |
| H15 | -0.506 | -0.359 | 3.975 |
| H16 | 1.011 | -0.834 | 3.214 |
| H17 | 0.702 | 0.868 | 3.566 |
| H18 | 1.398 | -0.259 | 0.753 |
| H19 | 1.818 | 2.064 | 0.643 |
| H20 | -0.732 | 1.539 | -0.558 |
| H21 | 1.226 | -0.584 | -1.596 |
| H22 | -0.902 | 1.207 | -2.990 |
| H23 | -0.960 | -0.580 | -4.741 |
| H24 | 0.231 | -1.585 | -3.764 |

Bonds of each atom but hydrogen, with their lengths:
C1: C2 1.524, H11 1.088, H12 1.093, H13 1.089
C2: C1 1.524, C3 1.522, C4 1.525, H14 1.094
C3: C2 1.522, H15 1.090, H16 1.091, H17 1.087
C4: C2 1.525, O5 1.429, C6 1.496, H18 1.099
O5: C4 1.429, H19 0.960
C6: C4 1.496, C7 1.334, H20 1.086
C7: C6 1.334, C8 1.472, H21 1.085
C8: C7 1.472, C9 1.465, O10 1.436, H22 1.084
C9: C8 1.465, O10 1.426, H23 1.083, H24 1.083
O10: C8 1.436, C9 1.426

Double bond: C6=C7

SMILES: CC(C)[C@H](O)/C=C/[C@@H]1CO1